Isomers (computed, gas phase, 298.15 K)

**C14H24BNO3S2 (±0.013 eV)**

isomer,ΔH relative to the lowest isomer listed (eV)
OB(O)[C@]12NCC[C@H]1CC[C@H]2O[C@@H]1C[C@H]2CCS[C@@H]2CS1,0.000
OB(O)[C@]12NCC[C@H]1CC[C@H]2O[C@H]1C[C@H]2CCS[C@@H]2CS1,0.070
OB(O)[C@]12NCC[C@H]1CC[C@@H]2O[C@H]1C[C@@H]2CCS[C@H]2CS1,0.082
OB(O)[C@]12NCC[C@H]1CC[C@@H]2O[C@H]1C[C@H]2CCS[C@H]2CS1,0.179

**C7H8F3N (±0.009 eV)**

isomer,ΔH relative to the lowest isomer listed (eV)
N#C[C@H]1CCC[C@@H]1C(F)(F)F,0.000
N#C[C@H]1CCC[C@H]1C(F)(F)F,0.099

**C14H21NO (±0.011 eV)**

isomer,ΔH relative to the lowest isomer listed (eV)
C#C[C@]1(OC2CCCC2)NCC[C@@H]2CC[C@@H]21,0.000
C#C[C@]1(OC2CCCC2)NCC[C@H]2CC[C@H]21,0.057
C#C[C@]1(OC2CCCC2)NCC[C@@H]2CC[C@H]21,0.250
C#C[C@]1(OC2CCCC2)NCC[C@H]2CC[C@@H]21,0.291

**C11H11NO (±0.01 eV)**

isomer,ΔH relative to the lowest isomer listed (eV)
N#CC[C@H]1C[C@@H]1/C=C/c1ccco1,0.000
N#CC[C@H]1C[C@@H]1/C=C\c1ccco1,0.005
N#CC[C@H]1C[C@H]1/C=C/c1ccco1,0.007
N#CC[C@H]1C[C@H]1/C=C\c1ccco1,0.058

**C9H12F2O2 (±0.02 eV)**

isomer,ΔH relative to the lowest isomer listed (eV)
CC(=O)C[C@H]1CC[C@H](C(F)F)C1=O,0.000
O=C(/C=C(\O)C(F)F)CC1CCC1,1.274
O=C(CCC(=O)C1CCC1)C(F)F,1.286

**C6H11ClO3S (±0.02 eV)**

isomer,ΔH relative to the lowest isomer listed (eV)
C[C@]1(S(C)(=O)=O)CO[C@H](Cl)C1,0.000
CS(=O)(=O)[C@H](O)C[C@H]1C[C@H]1Cl,0.860

**C15H19NO5 (±0.04 eV)**

isomer,ΔH relative to the lowest isomer listed (eV)
CCOc1ccc2c(c1)C[C@](C(N)=O)(C(=O)O)[C@@H](OC)C2,0.000
COC(=O)[C@@]1(OCc2ccncc2)CC[C@@H](C(=O)O)CC1,0.312

**C11H9NO2 (±0.01 eV)**

isomer,ΔH relative to the lowest isomer listed (eV)
C#C/C=C(\C)c1ccc([N+](=O)[O-])cc1,0.000
C#C/C=C(/C)c1ccc([N+](=O)[O-])cc1,0.052